## Conformers, calculated (gas phase, atoms numbered as in the SMILES, hydrogens last, from a machine-learned potential, ±0.1 kcal/mol)

### O=CN1CC[C@@H]2SCC[C@@H]2[C@H](C(=O)[C@@H]2CN[C@@H]3CCCO[C@@H]32)C1

conformer: shape, ΔE (kcal/mol)
- 1: O1-C2-N3-C4 -170°; C10-C11-C12-O13 -21°; C11-C12-C14-C15 -160°; N16 on C17 axial; C14 on C22 equatorial, 0.00
- 2: O1-C2-N3-C4 176°; C10-C11-C12-O13 -119°; C11-C12-C14-C15 168°; N16 on C17 axial; C14 on C22 equatorial, 1.91
- 3: O1-C2-N3-C4 4°; C10-C11-C12-O13 -20°; C11-C12-C14-C15 -19°; N16 on C17 axial; C14 on C22 equatorial, 3.90
- 4: O1-C2-N3-C4 -3°; C10-C11-C12-O13 60°; C11-C12-C14-C15 -161°; N16 on C17 axial; C14 on C22 equatorial, 4.17
- 5: O1-C2-N3-C4 178°; C10-C11-C12-O13 -6°; C11-C12-C14-C15 85°, 5.17

### O=CN1CC[C@@H]2SCC[C@@H]2[C@H](C(=O)[C@@H]2CN[C@H]3CCCO[C@@H]32)C1

- 1: O1-C2-N3-C4 4°; C10-C11-C12-O13 -88°; C11-C12-C14-C15 -164°; N16 on C17 equatorial; C14 on C22 equatorial, 0.00
- 2: O1-C2-N3-C4 -171°; C10-C11-C12-O13 5°; C11-C12-C14-C15 -142°; N16 on C17 equatorial; C14 on C22 equatorial, 1.67
- 3: O1-C2-N3-C4 1°; C10-C11-C12-O13 7°; C11-C12-C14-C15 -142°; N16 on C17 equatorial; C14 on C22 equatorial, 1.81
- 4: O1-C2-N3-C4 0°; C10-C11-C12-O13 -107°; C11-C12-C14-C15 -155°; N16 on C17 equatorial; C14 on C22 equatorial, 3.78
- 5: O1-C2-N3-C4 -4°; C10-C11-C12-O13 117°; C11-C12-C14-C15 -139°; N16 on C17 equatorial; C14 on C22 equatorial, 4.26

### O=CN1CC[C@@H]2SCC[C@@H]2[C@H](C(=O)[C@H]2CN[C@@H]3CCCO[C@@H]23)C1

- 1: O1-C2-N3-C4 174°; C10-C11-C12-O13 -36°; C11-C12-C14-C15 159°; N16 on C17 equatorial; C14 on C22 equatorial, 0.00
- 2: O1-C2-N3-C4 -174°; C10-C11-C12-O13 -45°; C11-C12-C14-C15 161°; N16 on C17 equatorial; C14 on C22 equatorial, 3.59
- 3: O1-C2-N3-C4 0°; C10-C11-C12-O13 -30°; C11-C12-C14-C15 155°; N16 on C17 equatorial; C14 on C22 equatorial, 3.76